Reaction thermochemistry, computed (isolated molecules, 298.15 K, from a machine-learned potential, ±3 kJ/mol):

reaction	type	heat of reaction (kJ/mol)	ΔG (kJ/mol)
CCN(C)C(=O)CF + ClCl ⇌ CCN(CCl)C(=O)CF + Cl	chlorination of a saturated carbon	-126	-124
CCN(C)C(=O)CF + C ⇌ CCN(C)C(C)=O + CF	exchange of groups with methane	7	0
CCN(C)C(=O)CF + ClCl ⇌ CN(CCCl)C(=O)CF + Cl	chlorination of a saturated carbon	-120	-116
CCN(C)C(=O)CF + O ⇌ CCNC + O=C(O)CF	hydrolysis of the C(=O)-N bond	30	24
CCN(C)C(=O)CF + C ⇌ CC + CN(C)C(=O)CF	exchange of groups with methane	19	13
CCN(C)C(=O)CN + C ⇌ CCN + CCN(C)C=O	exchange of groups with methane	27	21
CCN(C)C(=O)CN + C ⇌ CCN(C)C(C)=O + CN	exchange of groups with methane	20	13
CCN(C)C(=O)CN + ClCl ⇌ CN(CCCl)C(=O)CN + Cl	chlorination of a saturated carbon	-121	-117
CCN(C)C(=O)CN + O ⇌ CCNC + NCC(=O)O	hydrolysis of the C(=O)-N bond	24	20
CCN(C)C(=O)CN + ClCl ⇌ CCN(CCl)C(=O)CN + Cl	chlorination of a saturated carbon	-130	-126
CCN(C)C(=O)CN(C)C + ClCl ⇌ CCN(C)C(=O)C(Cl)N(C)C + Cl	chlorination of a saturated carbon	-131	-127
CCN(C)C(=O)CN(C)C + C ⇌ CCN(C)C(C)=O + CN(C)C	exchange of groups with methane	13	6
CCN(C)C(=O)CN(C)C + ClCl ⇌ CN(C)CC(=O)N(C)CCCl + Cl	chlorination of a saturated carbon	-119	-117
CCN(C)C(=O)CN(C)C + O ⇌ CCNC + CN(C)CC(=O)O	hydrolysis of the C(=O)-N bond	24	21
CCN(C)C(=O)CN(C)C + C ⇌ CCN(C)C + CCN(C)C=O	exchange of groups with methane	25	16